**Computed tautomeric equilibria (gas phase, 298.15 K, ±0.02 eV)**

tautomer A	tautomer B	ΔH (A to B) (eV)	ΔG (A to B) (eV)
N#CN1CSCCC1=CNc1cc[nH]c1	N#CN1CSCCC1C=Nc1cc[nH]c1	-0.259	-0.251
C=C(O)OCOC(O)=CP(=O)(O)O	CC(=O)OCOC(=O)CP(=O)(O)O	-1.969	-1.924
CC(=O)OCOC(O)=CP(=O)(O)O	CC(=O)OCOC(=O)CP(=O)(O)O	-0.745	-0.698
C=C(O)OCOC(=O)CP(=O)(O)O	CC(=O)OCOC(=O)CP(=O)(O)O	-1.129	-1.140
CCOC(O)=C(NC)Oc1nnncc1OCC	CCOC(=O)C(NC)Oc1nnncc1OCC	-1.339	-1.271
N=C1C=CC(C=O)N=C1	Nc1ccc(C=O)nc1	-1.352	-1.332
N=C1C=CC(=CO)N=C1	Nc1ccc(C=O)nc1	-0.907	-0.927
COCN=C(O)c1cccc(C(C)C)c1	COCNC(=O)c1cccc(C(C)C)c1	-0.475	-0.489
C=CC(OC(=C)O)P(C)C	C=CC(OC(C)=O)P(C)C	-1.145	-1.171
COC=C(O)CP(C)(C)=O	COCC(=O)CP(C)(C)=O	-0.315	-0.323
COCC(O)=CP(C)(C)=O	COCC(=O)CP(C)(C)=O	-0.040	-0.056
C=CC(N=C(O)c1ccccc1)OC(=C)O	C=CC(NC(=O)c1ccccc1)OC(C)=O	-1.643	-1.681
C=CC(N=C(O)c1ccccc1)OC(C)=O	C=CC(NC(=O)c1ccccc1)OC(C)=O	-0.418	-0.446
C=CC(NC(=O)c1ccccc1)OC(=C)O	C=CC(NC(=O)c1ccccc1)OC(C)=O	-1.029	-1.085
CCC=CCC(=O)CCO	CCCC=CC(=O)CCO	-0.083	-0.081
CCC=CC=C(O)CCO	CCCC=CC(=O)CCO	-0.355	-0.369
CCCC=CC(O)=CCO	CCCC=CC(=O)CCO	-0.392	-0.407
CCC=CCC(O)=CCO	CCCC=CC(=O)CCO	-0.556	-0.556
N=C(O)c1c[nH]nc1C#Cc1cccc(F)c1	NC(=O)c1cn[nH]c1C#Cc1cccc(F)c1	-0.486	-0.512
NC(=O)C1C=NN=C1C#Cc1cccc(F)c1	NC(=O)c1cn[nH]c1C#Cc1cccc(F)c1	-1.123	-1.122
N=C(O)C1C=NN=C1C#Cc1cccc(F)c1	NC(=O)c1cn[nH]c1C#Cc1cccc(F)c1	-1.662	-1.671
NC(O)=C1C=NN=C1C#Cc1cccc(F)c1	NC(=O)c1cn[nH]c1C#Cc1cccc(F)c1	-1.110	-1.123
C=C(O)c1csc(C(=O)O)n1	CC(=O)c1csc(C(=O)O)n1	-0.458	-0.482
N=C(O)c1ccccc1C(F)F	NC(=O)c1ccccc1C(F)F	-0.526	-0.543